Calculated positions (Å), relaxed molecules. Atoms in the order of the SMILES, hydrogens last

Positions:
C1 0.433 0.982 -5.842
C2 0.100 0.678 -4.409
C3 -0.506 -0.521 -4.044
C4 -0.839 -0.784 -2.721
C5 -0.580 0.140 -1.705
C6 -0.939 -0.199 -0.328
C7 -0.534 0.485 0.761
N8 -0.924 0.264 2.064
C9 -1.751 -0.890 2.324
C10 0.049 0.599 3.089
C11 1.172 -0.396 3.239
C12 1.005 -1.573 4.157
C13 1.922 -0.444 4.539
C14 0.017 1.351 -2.078
C15 0.356 1.607 -3.399
H16 0.544 0.067 -6.421
H17 -0.355 1.576 -6.308
H18 1.360 1.549 -5.918
H19 -0.721 -1.262 -4.805
H20 -1.306 -1.728 -2.467
H21 -1.568 -1.071 -0.207
H22 0.146 1.323 0.656
H23 -2.653 -0.834 1.716
H24 -2.040 -0.888 3.373
H25 -1.243 -1.836 2.103
H26 -0.477 0.693 4.044
H27 0.456 1.582 2.846
H28 1.750 -0.565 2.339
H29 1.451 -2.512 3.866
H30 0.071 -1.659 4.693
H31 1.593 0.221 5.325
H32 2.985 -0.618 4.508
H33 0.211 2.112 -1.333
H34 0.819 2.552 -3.653

Bonds of each atom but hydrogen, with their lengths:
C1: C2 1.502, H16 1.088, H17 1.091, H18 1.089
C2: C1 1.502, C3 1.392, C15 1.396
C3: C2 1.392, C4 1.389, H19 1.084
C4: C3 1.389, C5 1.398, H20 1.083
C5: C4 1.398, C6 1.463, C14 1.401
C6: C5 1.463, C7 1.348, H21 1.082
C7: C6 1.348, N8 1.378, H22 1.084
N8: C7 1.378, C9 1.443, C10 1.452
C9: N8 1.443, H23 1.089, H24 1.088, H25 1.096
C10: N8 1.452, C11 1.508, H26 1.094, H27 1.091
C11: C10 1.508, C12 1.502, C13 1.502, H28 1.083
C12: C11 1.502, C13 1.504, H29 1.079, H30 1.080
C13: C11 1.502, C12 1.504, H31 1.081, H32 1.078
C14: C5 1.401, C15 1.388, H33 1.082
C15: C2 1.396, C14 1.388, H34 1.083

Double bond: C6=C7
Aromatic bonds: C2:C3, C2:C15, C3:C4, C4:C5, C5:C14, C14:C15

SMILES: Cc1ccc(/C=C/N(C)CC2CC2)cc1

Positions:
C1 -1.839 0.870 0.651
C2 -0.377 1.180 0.354
C3 -0.221 1.819 -1.022
C4 0.484 -0.080 0.533
C5 0.349 -1.101 -0.589
C6 0.946 -2.441 -0.229
F7 0.229 -2.997 0.824
N8 1.906 0.360 0.537
O9 2.481 0.139 1.577
H10 -2.431 1.783 0.605
H11 -2.252 0.173 -0.078
H12 -1.961 0.434 1.642
H13 -0.029 1.895 1.104
H14 -0.765 2.763 -1.057
H15 -0.632 1.177 -1.801
H16 0.823 2.019 -1.258
H17 0.273 -0.537 1.501
H18 0.850 -0.727 -1.485
H19 -0.703 -1.243 -0.836
H20 1.983 -2.353 0.095
H21 0.888 -3.135 -1.065

Bonds of each atom but hydrogen, with their lengths:
C1: C2 1.524, H10 1.089, H11 1.090, H12 1.090
C2: C1 1.524, C3 1.525, C4 1.537, H13 1.093
C3: C2 1.525, H14 1.090, H15 1.090, H16 1.089
C4: C2 1.537, C5 1.523, N8 1.489, H17 1.091
C5: C4 1.523, C6 1.510, H18 1.093, H19 1.090
C6: C5 1.510, F7 1.390, H20 1.090, H21 1.088
F7: C6 1.390
N8: C4 1.489, O9 1.209
O9: N8 1.209

Double bond: N8=O9

SMILES: CC(C)[C@@H](CCF)N=O

Positions:
C1 2.916 -1.499 3.559
O2 2.514 -0.995 2.282
C3 1.183 -0.874 2.129
O4 0.386 -1.160 2.990
C5 0.858 -0.350 0.789
C6 -0.422 -0.153 0.447
C7 -0.916 0.357 -0.829
C8 -0.075 0.650 -1.909
C9 -0.587 1.136 -3.100
C10 -1.959 1.334 -3.222
Cl11 -2.599 1.935 -4.711
C12 -2.818 1.051 -2.171
C13 -2.289 0.564 -0.983
H14 3.998 -1.547 3.527
H15 2.491 -2.486 3.726
H16 2.583 -0.832 4.350
H17 1.689 -0.143 0.131
H18 -1.170 -0.390 1.197
H19 0.991 0.493 -1.824
H20 0.063 1.359 -3.933
H21 -3.880 1.210 -2.285
H22 -2.953 0.340 -0.158

Bonds of each atom but hydrogen, with their lengths:
C1: O2 1.431, H14 1.084, H15 1.088, H16 1.087
O2: C1 1.431, C3 1.345
C3: O2 1.345, O4 1.208, C5 1.475
O4: C3 1.208
C5: C3 1.475, C6 1.339, H17 1.080
C6: C5 1.339, C7 1.460, H18 1.085
C7: C6 1.460, C8 1.400, C13 1.397
C8: C7 1.400, C9 1.384, H19 1.081
C9: C8 1.384, C10 1.392, H20 1.080
C10: C9 1.392, Cl11 1.729, C12 1.387
Cl11: C10 1.729
C12: C10 1.387, C13 1.389, H21 1.080
C13: C7 1.397, C12 1.389, H22 1.082

Double bonds: C3=O4, C5=C6
Aromatic bonds: C7:C8, C7:C13, C8:C9, C9:C10, C10:C12, C12:C13

SMILES: COC(=O)/C=C/c1ccc(Cl)cc1